Conformers, calculated (isolated molecules, atoms numbered as in the SMILES, hydrogens last, ±0.004 eV)

C[C@H]1[C@@H](C)CCN[C@H]1[N+](=O)[O-]

conformer	shape	relative energy (eV)
1	N7-C8-N9-O10 -165°; C1 on C2 equatorial; C4 on C3 axial; N9 on C8 axial	0.000
2	N7-C8-N9-O10 167°; C1 on C2 axial; C4 on C3 equatorial; N9 on C8 equatorial	0.008
3	N7-C8-N9-O10 -157°; C1 on C2 axial; C4 on C3 equatorial; N9 on C8 equatorial	0.018
4	N7-C8-N9-O10 -142°	0.169
5	N7-C8-N9-O10 21°; hydrogen bond N7-H···O10 2.10 Å	0.328

C[C@H]1[C@@H](C)CCN[C@@H]1[N+](=O)[O-]

conformer	shape	relative energy (eV)
1	N7-C8-N9-O10 20°; C1 on C2 axial; C4 on C3 equatorial; N9 on C8 axial	0.000
2	N7-C8-N9-O10 -51°; C1 on C2 equatorial; C4 on C3 axial; N9 on C8 equatorial	0.177
3	N7-C8-N9-O10 -20°; C1 on C2 axial; C4 on C3 equatorial; N9 on C8 axial	0.219
4	N7-C8-N9-O10 77°; C1 on C2 equatorial; C4 on C3 axial; N9 on C8 equatorial	0.227

C[C@@H]1[C@@H](C)CCN[C@H]1[N+](=O)[O-]

conformer	shape	relative energy (eV)
1	N7-C8-N9-O10 -8°; C1 on C2 axial; C4 on C3 axial; N9 on C8 axial	0.000
2	N7-C8-N9-O10 -129°; C1 on C2 equatorial; C4 on C3 equatorial; N9 on C8 equatorial	0.054
3	N7-C8-N9-O10 -75°; C1 on C2 equatorial; C4 on C3 equatorial; N9 on C8 equatorial	0.095
4	N7-C8-N9-O10 95°	0.199
5	N7-C8-N9-O10 -170°; C1 on C2 axial; C4 on C3 axial; N9 on C8 axial	0.223

CC#CCN(C=O)CC#N

conformer	shape	relative energy (eV)
1	C3-C4-N5-C6 -109°; C4-N5-C6-O7 175°; C4-N5-C8-C9 65°	0.000
2	C3-C4-N5-C6 114°; C4-N5-C6-O7 -176°; C4-N5-C8-C9 82°	0.039
3	C3-C4-N5-C6 127°; C4-N5-C6-O7 -2°; C4-N5-C8-C9 -65°	0.041